Distorted molecules: calculated positions (Å), relaxed positions (Å), forces (eV/Å, ±0.009) and work on the way back, half of force times distance (eV); atoms in the order of the SMILES, hydrogens last

**C/C(=C/CF)CN**

17
positions, relaxed positions, forces, work
C 0.394 -0.475 -2.057 0.273 -0.473 -1.977 -4.531 -0.297 1.529 0.335
C -0.034 -0.258 -0.573 0.085 -0.373 -0.496 2.430 -3.170 2.287 0.415
C -0.917 -1.045 0.227 -0.958 -0.933 0.129 1.930 4.232 -3.798 0.384
C -1.229 -0.725 1.614 -1.221 -0.791 1.593 -0.954 -2.528 1.310 0.066
F -1.434 0.585 1.959 -1.488 0.547 1.921 -0.394 0.347 -0.386 0.011
C 1.095 0.483 0.152 1.092 0.476 0.232 -1.001 -0.412 3.133 0.128
N 0.722 1.881 0.066 0.762 1.887 0.013 8.891 -0.303 -3.128 0.260
H 0.335 0.504 -2.505 0.334 0.526 -2.407 0.734 0.167 -0.440 -0.020
H -0.507 -1.035 -2.431 -0.543 -1.015 -2.451 1.123 0.191 -0.429 -0.014
H 1.285 -1.055 -2.152 1.210 -0.985 -2.207 0.599 0.024 -0.053 -0.020
H -1.718 -1.406 -0.335 -1.687 -1.483 -0.453 -1.105 -1.311 -0.797 0.080
H -0.433 -1.080 2.235 -0.369 -1.090 2.201 0.501 -0.112 0.630 0.006
H -2.128 -1.406 1.835 -2.091 -1.368 1.894 0.905 1.540 0.240 0.053
H 1.257 0.210 1.271 1.132 0.200 1.290 -1.243 -0.105 -1.156 0.067
H 2.134 0.192 -0.082 2.080 0.296 -0.194 -0.553 0.794 -1.480 0.139
H -0.054 2.138 0.444 -0.094 2.099 0.509 -5.827 1.292 3.170 0.194
H 1.527 2.427 0.464 1.484 2.477 0.404 -1.509 -0.345 -0.632 0.043

Sum of the work: 2.127 eV. Energy above the relaxed shape: 2.135 eV

**Nc1ccc(C(=O)C(=O)c2ccccc2)cc1**

28
positions, relaxed positions, forces, work
N -0.210 3.870 -3.826 -0.211 3.662 -3.801 -4.279 -5.222 0.138 0.547
C -0.412 2.817 -2.926 -0.409 2.886 -2.673 0.081 2.213 4.380 0.631
C -1.667 2.459 -2.312 -1.693 2.422 -2.352 -1.893 0.768 -5.758 0.126
C -1.815 1.544 -1.293 -1.883 1.603 -1.258 -12.293 3.268 -6.715 0.397
C -0.894 1.309 -0.575 -0.803 1.224 -0.452 13.079 -5.986 10.809 1.514
C -0.932 0.306 0.609 -1.058 0.325 0.685 -6.527 0.181 -0.201 0.405
O -2.113 -0.120 1.010 -2.162 -0.104 0.971 4.855 1.415 -1.476 -0.079
C 0.198 -0.118 1.460 0.111 -0.064 1.593 1.705 1.541 2.994 0.167
O 0.845 0.733 2.120 0.724 0.822 2.158 -1.463 -0.930 -1.984 0.009
C 0.384 -1.555 1.794 0.416 -1.502 1.787 0.022 2.641 -1.305 0.075
C -0.244 -2.425 1.003 -0.258 -2.502 1.084 4.552 -8.918 6.363 0.569
C -0.004 -4.019 1.422 0.097 -3.834 1.265 0.083 4.976 -2.697 0.676
C 1.195 -4.216 2.171 1.118 -4.169 2.146 -3.364 3.617 -0.818 0.225
C 1.870 -3.209 2.883 1.791 -3.173 2.852 -0.531 3.284 0.626 0.070
C 1.351 -1.795 2.714 1.442 -1.844 2.671 4.693 -2.633 2.672 0.221
C 0.428 1.725 -0.851 0.475 1.685 -0.774 3.283 0.450 0.387 0.083
C 0.588 2.576 -1.926 0.671 2.505 -1.872 5.369 -0.267 -1.640 0.188
H 0.540 4.409 -3.767 0.628 4.217 -3.807 3.480 2.658 0.276 -0.108
H -1.074 4.135 -4.219 -1.015 4.163 -4.135 -0.273 1.003 -0.733 -0.025
H -2.616 2.685 -2.983 -2.533 2.710 -2.971 1.815 -0.280 1.593 0.081
H -2.857 1.254 -0.999 -2.869 1.242 -1.004 1.064 0.047 -0.441 -0.006
H -0.913 -2.202 0.384 -1.064 -2.246 0.412 -5.334 1.693 -5.028 0.295
H -0.674 -4.721 0.791 -0.425 -4.608 0.721 1.729 0.770 1.549 0.205
H 1.440 -5.161 2.241 1.391 -5.205 2.286 1.653 -4.637 0.748 0.078
H 2.739 -3.447 3.633 2.584 -3.436 3.537 -1.824 0.530 -1.794 0.230
H 1.927 -0.871 3.186 1.951 -1.052 3.202 -1.525 -2.316 -0.900 0.184
H 1.500 1.421 -0.243 1.321 1.418 -0.158 -3.779 0.876 -1.476 0.274
H 1.923 2.903 -2.146 1.665 2.855 -2.116 -4.378 -0.741 0.432 0.589

Sum of the work: 7.623 eV. Energy above the relaxed shape: 7.839 eV

**O[C@@H](CS)[C@@H](O)C1CC1**

21
positions, relaxed positions, forces, work
O 1.437 0.757 -1.895 1.574 0.721 -1.979 6.042 0.569 -4.224 0.581
C 0.390 0.232 -1.347 0.342 0.377 -1.373 -3.952 11.132 3.867 0.852
C 0.105 -1.073 -1.557 0.043 -1.064 -1.740 -0.592 -3.966 -6.273 0.574
S 1.330 -2.279 -1.153 1.248 -2.270 -1.124 1.378 -0.758 0.427 -0.054
C 0.302 0.759 0.033 0.394 0.655 0.120 3.781 -3.928 6.688 0.669
O 0.801 2.040 0.303 0.795 2.026 0.205 0.204 0.695 -5.551 0.267
C -0.931 0.539 0.779 -0.917 0.429 0.809 0.024 -1.924 -0.028 0.106
C -1.137 -0.840 1.577 -1.199 -0.905 1.441 -5.011 -17.667 -13.257 1.631
C -0.844 0.104 2.230 -0.918 0.289 2.308 2.972 19.263 13.094 2.183
H 1.941 1.566 -1.637 1.841 1.559 -1.592 -1.795 -1.253 0.711 0.110
H -0.529 1.101 -1.634 -0.461 0.998 -1.792 0.760 -2.686 -0.599 0.211
H -0.847 -1.353 -1.208 -0.917 -1.363 -1.325 -0.888 -0.484 0.704 -0.008
H -0.003 -1.077 -2.771 -0.015 -1.140 -2.824 0.057 -0.503 2.537 -0.052
H 2.454 -1.778 -1.782 2.317 -1.662 -1.649 -1.143 -0.054 0.352 0.099
H 1.161 0.028 0.753 1.159 0.015 0.571 -1.983 1.270 -2.006 0.176
H 0.845 2.276 1.177 0.811 2.272 1.132 -0.229 0.058 3.092 -0.066
H -1.814 1.029 0.343 -1.756 0.957 0.374 0.130 -0.391 0.856 0.031
H -0.417 -1.822 1.398 -0.430 -1.659 1.368 -1.563 2.874 0.312 0.240
H -2.190 -1.182 1.367 -2.212 -1.275 1.404 1.120 0.209 0.806 -0.007
H 0.107 0.218 2.855 0.038 0.317 2.811 -1.266 -0.073 -1.228 0.067
H -1.702 0.838 2.717 -1.737 0.724 2.859 1.954 -2.381 -0.279 0.082

Sum of the work: 7.692 eV. Energy above the relaxed shape: 7.133 eV

**O/C(=C\S)C[C@@H]1CO1**

16
positions, relaxed positions, forces, work
O -0.255 1.392 0.425 -0.336 1.595 0.371 3.430 33.513 -13.782 3.635
C -0.330 0.446 0.852 -0.344 0.308 0.829 -1.643 -31.464 12.971 2.033
C 0.221 -0.067 2.038 0.133 0.030 2.047 -0.842 -0.316 -0.195 0.021
S 0.952 1.068 3.133 0.829 1.199 3.150 0.176 2.728 -0.571 0.163
C -0.964 -0.510 -0.047 -0.955 -0.721 -0.071 0.772 -6.667 0.928 0.696
C -0.252 -0.849 -1.402 -0.312 -0.809 -1.433 -1.463 3.282 1.180 0.091
C 1.188 -0.271 -1.684 1.057 -0.371 -1.687 -10.719 0.600 4.115 0.666
O -0.301 0.497 -2.022 -0.059 0.448 -2.089 3.365 -1.382 -0.530 0.459
H -0.331 1.515 -0.600 -0.366 1.560 -0.597 -0.091 -0.729 1.625 -0.012
H 0.093 -1.099 2.535 0.086 -0.980 2.424 -0.141 1.868 -1.456 0.192
H 0.695 2.307 2.345 0.665 2.252 2.341 0.432 -2.293 1.388 0.054
H -0.887 -1.479 0.527 -0.893 -1.699 0.407 -0.421 0.505 -0.500 -0.024
H -2.027 -0.383 -0.143 -2.015 -0.495 -0.214 -0.426 0.512 -0.728 -0.005
H -0.896 -1.637 -1.928 -0.737 -1.552 -2.099 1.902 0.902 0.152 0.177
H 1.515 -0.642 -2.462 1.610 -0.797 -2.511 3.629 -2.909 -7.647 0.585
H 1.699 0.137 -0.943 1.637 0.032 -0.867 2.040 1.854 3.050 -0.045

Sum of the work: 8.685 eV. Energy above the relaxed shape: 7.178 eV

**FCOC(F)(F)F**

9
positions, relaxed positions, forces, work
F -0.730 1.833 0.272 -0.664 1.893 0.213 -0.933 1.449 1.990 -0.046
C -0.306 0.911 -0.495 -0.264 0.945 -0.678 1.130 -0.618 -8.229 0.766
O -0.725 -0.373 -0.221 -0.685 -0.320 -0.248 -2.526 1.634 -2.489 0.026
C 0.093 -1.049 0.425 0.168 -0.978 0.567 4.918 0.813 5.581 0.610
F 1.316 -1.399 -0.044 1.314 -1.272 -0.054 -1.247 0.036 -1.108 0.009
F -0.495 -2.045 0.909 -0.409 -2.102 0.935 -0.920 -3.173 0.874 0.062
F 0.521 -0.236 1.552 0.484 -0.277 1.651 -0.485 -0.894 -0.893 -0.017
H 0.786 0.916 -0.726 0.819 0.989 -0.767 -0.600 0.221 1.157 -0.026
H -0.741 0.996 -1.666 -0.765 1.123 -1.622 0.665 0.532 3.119 0.094

Sum of the work: 1.479 eV. Energy above the relaxed shape: 1.521 eV

**O=[N+]([O-])OC/C=C\CC(F)(F)F**

18
positions, relaxed positions, forces, work
O -3.356 -1.062 2.188 -3.307 -1.089 2.154 2.232 0.966 -1.921 0.074
N -2.402 -0.573 1.554 -2.420 -0.547 1.559 -1.007 -0.097 0.735 0.010
O -1.405 -0.038 1.958 -1.425 -0.013 1.984 0.081 -0.087 0.808 0.009
O -2.516 -0.584 0.163 -2.621 -0.544 0.169 -3.278 -1.018 0.623 0.154
C -1.473 -0.090 -0.617 -1.476 -0.059 -0.570 3.114 2.145 3.955 0.122
C -0.434 -1.122 -0.661 -0.405 -1.093 -0.644 2.914 4.691 1.837 0.126
C 0.828 -0.908 -0.244 0.859 -0.938 -0.251 1.408 -1.296 0.383 0.040
C 1.479 0.341 0.464 1.432 0.299 0.374 -3.980 -0.152 -4.892 0.317
C 2.083 1.274 -0.632 2.022 1.237 -0.648 -3.665 -3.715 -0.228 0.182
F 2.569 2.240 0.000 2.567 2.308 -0.062 1.666 3.756 0.761 0.102
F 2.997 0.685 -1.375 2.979 0.650 -1.375 0.517 -0.050 -0.387 -0.004
F 1.060 1.662 -1.501 1.093 1.685 -1.504 1.376 0.198 0.917 0.024
H -1.891 0.089 -1.527 -1.910 0.123 -1.551 -1.270 0.679 -2.420 0.053
H -1.028 0.910 -0.126 -1.143 0.886 -0.155 -1.238 -2.083 -1.374 0.116
H -0.669 -1.991 -1.041 -0.706 -2.041 -1.074 -1.195 -4.351 -1.941 0.163
H 1.516 -1.815 -0.399 1.545 -1.762 -0.399 -0.846 1.576 0.393 0.029
H 2.262 0.026 1.016 2.233 0.041 1.064 2.149 -0.768 2.378 0.020
H 0.652 0.928 0.912 0.681 0.856 0.930 1.019 -0.397 0.372 0.032

Sum of the work: 1.569 eV. Energy above the relaxed shape: 1.546 eV